Proton affinities of COc1cnc(CO)cn1, calculated (gas phase, 298.15 K, ±0.5 kcal/mol)

ion formed          atom  proton affinity (kcal/mol)
COc1c[nH+]c(CO)cn1  N     221.3
COc1cnc(CO)c[nH+]1  N     216.0
C[OH+]c1cnc(CO)cn1  O     181.3